Computed enthalpies of homolysis of C#CCC(O)CC=C (gas phase, 298.15 K, ±1.9 kJ/mol):

bond,radicals formed,enthalpy of homolysis (kJ/mol)
C-C,[C]#C + [CH2]C(O)CC=C,530
C-C,C#C[CH2] + C=CC[CH]O,319
C-O,C#CC[CH]CC=C + hydroxyl radical ([OH]),412
C-C,C#CC[CH]O + allyl radical ([CH2]C=C),308
C-C,C#CCC([CH2])O + vinyl radical ([CH]=C),427
C-H,[C]#CCC(O)CC=C + hydrogen atom ([H]),558
C-H,C#C[CH]C(O)CC=C + hydrogen atom ([H]),379
C-H,C#CC[C](O)CC=C + hydrogen atom ([H]),397
O-H,C#CCC([O])CC=C + hydrogen atom ([H]),451
C-H,C#CCC(O)[CH]C=C + hydrogen atom ([H]),371
C-H,C#CCC(O)C[C]=C + hydrogen atom ([H]),452
C-H,[CH]=CCC(O)CC#C + hydrogen atom ([H]),466